## Reaction enthalpies from bond strengths, computed (isolated molecules, 298.15 K, bond dissociation enthalpies in kJ/mol, ±2 kJ/mol)

CC(=C=O)c1ccc(Cl)cc1 + O → CO + O=C=Cc1ccc(Cl)cc1: ΔH 64 kJ/mol
  broken: C-C in CC(=C=O)c1ccc(Cl)cc1 354, O-H in O 496
  formed: C-O in CO 384, C-H in O=C=Cc1ccc(Cl)cc1 402

CC(=C=O)c1ccc(F)cc1 + S → CS + O=C=Cc1ccc(F)cc1: ΔH 21 kJ/mol
  broken: C-C in CC(=C=O)c1ccc(F)cc1 352, S-H in S 380
  formed: C-S in CS 311, C-H in O=C=Cc1ccc(F)cc1 400

CC(=C=O)c1ccc([N+](=O)[O-])cc1 + ClCl → CC(=C=O)c1ccc([N+](=O)[O-])c(Cl)c1 + Cl: ΔH -93 kJ/mol
  broken: C-H in CC(=C=O)c1ccc([N+](=O)[O-])cc1 483, Cl-Cl in ClCl 242
  formed: C-Cl in CC(=C=O)c1ccc([N+](=O)[O-])c(Cl)c1 387, H-Cl in Cl 431

CC(=C=O)c1cccs1 + OO → Oc1cccs1 + CC(O)=C=O: ΔH -160 kJ/mol
  broken: C-C in CC(=C=O)c1cccs1 456, O-O in OO 210
  formed: C-O in Oc1cccs1 463, C-O in CC(O)=C=O 363